Computed conformers (isolated molecules, atoms numbered as in the SMILES, hydrogens last, from a machine-learned potential, ±0.1 kcal/mol):

C=Cc1cc([Si](C)(C)C)no1

conformer	shape	energy above the lowest (kcal/mol)
1	C1-C2-C3-C4 -180°; C4-C5-Si6-C7 -179°	0.00
2	C1-C2-C3-C4 0°; C4-C5-Si6-C7 180°	0.90
3	C1-C2-C3-C4 0°; C4-C5-Si6-C7 127°	1.01

CC#Cc1cc(C(=O)O)no1

conformer	shape	energy above the lowest (kcal/mol)
1	C5-C6-C7-O8 1°; C6-C7-O9-H16 0°; hydrogen bond O9-H···N10 2.13 Å	0.00
2	C5-C6-C7-O8 -1°; C6-C7-O9-H16 -180°	0.47
3	C5-C6-C7-O8 180°; C6-C7-O9-H16 -180°	1.67

CC#Cc1cc(CN)on1

conformer	shape	energy above the lowest (kcal/mol)
1	C5-C6-C7-N8 113°; C6-C7-N8-H17 -56°	0.00
2	C5-C6-C7-N8 16°; C6-C7-N8-H17 72°	0.46
3	C5-C6-C7-N8 14°; C6-C7-N8-H17 -171°	0.46

CC#Cc1cc(O)no1

conformer	shape	energy above the lowest (kcal/mol)
1	C5-C6-O7-H14 180°	0.00
2	C5-C6-O7-H14 1°	3.74

CC#Cc1cc(Oc2ccccc2)no1

conformer	shape	energy above the lowest (kcal/mol)
1	C5-C6-O7-C8 175°; C6-O7-C8-C9 129°	0.00
2	C5-C6-O7-C8 0°; C6-O7-C8-C9 92°	1.01

CC(=O)Cc1cc(-c2ccc(C#N)cc2)no1

conformer	shape	energy above the lowest (kcal/mol)
1	C1-C2-C4-C5 176°; C2-C4-C5-C6 8°; C6-C7-C8-C9 174°	0.00
2	C1-C2-C4-C5 70°; C2-C4-C5-C6 86°; C6-C7-C8-C9 -13°	0.23
3	C1-C2-C4-C5 72°; C2-C4-C5-C6 89°; C6-C7-C8-C9 17°	0.31
4	C1-C2-C4-C5 33°; C2-C4-C5-C6 -115°; C6-C7-C8-C9 14°	0.55